# Calculated electron affinities of radicals (gas phase, 298.15 K, machine-learned potential, ±0.5 kcal/mol)

radical: anion, electron affinity (kcal/mol)
COC1CSC(N[NH])C1: COC1CSC(N[NH-])C1, 10.1
COC(=O)[SiH2][CH]C(N)=O: COC(=O)[SiH2][CH-]C(N)=O, 55.4